## Enthalpies of homolysis, calculated (gas phase, 298.15 K, ±0.5 kcal/mol)

### OCc1ccc(S)s1

bond: radicals formed, enthalpy of homolysis (kcal/mol)
S-H: OCc1ccc([S])s1 + [H], 74.5
C-O: [OH] + [CH2]c1ccc(S)s1, 78.1
C-H: O[CH]c1ccc(S)s1 + [H], 82.1
C-S: OCc1cc[c]s1 + [SH], 91.6
C-C: [CH2]O + Sc1cc[c]s1, 103.4
O-H: [O]Cc1ccc(S)s1 + [H], 106.3
C-H: OCc1[c]cc(S)s1 + [H], 115.3
C-H: OCc1c[c]c(S)s1 + [H], 116.2

### Sc1ccc(S)s1

S-H: [S]c1ccc(S)s1 + [H], 73.4
C-S: [SH] + Sc1cc[c]s1, 91.0
C-H: Sc1[c]cc(S)s1 + [H], 116.1

### c1cc(C2CC2)sc1C1CC1

C-H: c1cc(C2CC2)sc1[C]1CC1 + [H], 94.4
C-H: [CH]1CC1c1ccc(C2CC2)s1 + [H], 108.4
C-H: [c]1cc(C2CC2)sc1C1CC1 + [H], 115.0
C-C: [c]1ccc(C2CC2)s1 + [CH]1CC1, 116.7

### c1ccc(-c2ccc(-c3ccccc3)s2)cc1

C-H: [c]1cccc(-c2ccc(-c3ccccc3)s2)c1 + [H], 112.1
C-H: [c]1ccccc1-c1ccc(-c2ccccc2)s1 + [H], 112.3
C-H: [c]1ccc(-c2ccc(-c3ccccc3)s2)cc1 + [H], 112.5
C-H: [c]1cc(-c2ccccc2)sc1-c1ccccc1 + [H], 114.5
C-C: [c]1ccccc1 + [c]1ccc(-c2ccccc2)s1, 123.0

### Brc1cc(-c2ccccc2)n[nH]1

C-Br: [Br] + [c]1cc(-c2ccccc2)n[nH]1, 86.0
N-H: BrC1=CC(c2ccccc2)=N[N]1 + [H], 98.2
C-H: Brc1cc(-c2c[c]ccc2)n[nH]1 + [H], 112.6
C-H: Brc1cc(-c2cc[c]cc2)n[nH]1 + [H], 112.9
C-H: Brc1cc(-c2[c]cccc2)n[nH]1 + [H], 114.0
C-H: Brc1[c]c(-c2ccccc2)n[nH]1 + [H], 121.0
C-C: Brc1c[c]n[nH]1 + [c]1ccccc1, 124.1

### Brc1cc(C2CC2)[nH]n1

C-Br: [Br] + [c]1cc(C2CC2)[nH]n1, 84.8
C-H: Brc1cc([C]2CC2)[nH]n1 + [H], 98.3
N-H: BrC1=N[N]C(C2CC2)=C1 + [H], 99.2
C-H: Brc1cc(C2[CH]C2)[nH]n1 + [H], 108.6
C-C: Brc1c[c][nH]n1 + [CH]1CC1, 120.3
C-H: Brc1[c]c(C2CC2)[nH]n1 + [H], 121.6

### C#Cc1cc(Br)n[nH]1

C-Br: C#Cc1c[c]n[nH]1 + [Br], 84.5
N-H: C#CC1=CC(Br)=N[N]1 + [H], 102.7
C-H: C#Cc1[c]c(Br)n[nH]1 + [H], 122.6
C-H: [C]#Cc1cc(Br)n[nH]1 + [H], 129.7
C-C: [C]#C + Brc1c[c][nH]n1, 145.9

### C#Cc1cc(C(=O)OC)[nH]n1

C-O: C#Cc1cc(C([O])=O)[nH]n1 + [CH3], 90.9
C-H: C#Cc1cc(C(=O)O[CH2])[nH]n1 + [H], 99.6
C-O: C#Cc1cc([C]=O)[nH]n1 + C[O], 102.2
N-H: C#CC1=N[N]C(C(=O)OC)=C1 + [H], 107.8
C-C: C#Cc1c[c][nH]n1 + CO[C]=O, 115.0
C-H: C#Cc1[c]c(C(=O)OC)[nH]n1 + [H], 122.2
C-H: [C]#Cc1cc(C(=O)OC)[nH]n1 + [H], 131.5
C-C: [C]#C + COC(=O)c1c[c]n[nH]1, 143.7